Conformers (calculated, gas phase, atoms numbered as in the SMILES, hydrogens last, machine-learned potential, ±0.1 kcal/mol)

CN(CCCO)Cn1cncn1:

conformer  shape                                                                                                                       relative energy (kcal/mol)
1          C1-N2-C3-C4 -169°; N2-C3-C4-C5 61°; C3-C4-C5-O6 -66°; C4-C5-O6-H22 52°; C1-N2-C7-N8 -65°; hydrogen bond O6-H···N2 2.05 Å    0.00
2          C1-N2-C3-C4 -162°; N2-C3-C4-C5 -86°; C3-C4-C5-O6 -53°; C4-C5-O6-H22 84°; C1-N2-C7-N8 -62°; hydrogen bond O6-H···N12 1.98 Å  1.30
3          C1-N2-C3-C4 -73°; N2-C3-C4-C5 -60°; C3-C4-C5-O6 69°; C4-C5-O6-H22 -49°; C1-N2-C7-N8 67°; hydrogen bond O6-H···N2 2.01 Å     1.67
4          C1-N2-C3-C4 -167°; N2-C3-C4-C5 48°; C3-C4-C5-O6 -86°; C4-C5-O6-H22 81°; C1-N2-C7-N8 70°; hydrogen bond O6-H···N12 2.16 Å    2.08
5          C1-N2-C3-C4 -73°; N2-C3-C4-C5 -59°; C3-C4-C5-O6 70°; C4-C5-O6-H22 -57°; C1-N2-C7-N8 165°; hydrogen bond O6-H···N2 2.09 Å    2.13

CN(CCCO)c1cc(/C=C/c2cccnc2)cnn1:

conformer  shape                                                                                                                  relative energy (kcal/mol)
1          C1-N2-C3-C4 92°; N2-C3-C4-C5 67°; C3-C4-C5-O6 63°; C4-C5-O6-H30 67°; C1-N2-C7-C8 -180°                                 0.00
2          C1-N2-C3-C4 83°; N2-C3-C4-C5 86°; C3-C4-C5-O6 -64°; C4-C5-O6-H30 74°; C1-N2-C7-C8 6°; hydrogen bond O6-H···N20 1.94 Å  0.29
3          C1-N2-C3-C4 91°; N2-C3-C4-C5 68°; C3-C4-C5-O6 63°; C4-C5-O6-H30 69°; C1-N2-C7-C8 -179°                                 0.85
4          C1-N2-C3-C4 86°; N2-C3-C4-C5 64°; C3-C4-C5-O6 -70°; C4-C5-O6-H30 39°; C1-N2-C7-C8 -175°                                2.71
5          C1-N2-C3-C4 120°; N2-C3-C4-C5 -60°; C3-C4-C5-O6 72°; C4-C5-O6-H30 -36°; C1-N2-C7-C8 -14°                               2.83

CN(CCCO)c1cc(/C=C\c2cccnc2)cnn1:

conformer  shape                                                                                                                       relative energy (kcal/mol)
1          C1-N2-C3-C4 85°; N2-C3-C4-C5 64°; C3-C4-C5-O6 60°; C4-C5-O6-H30 -77°; C1-N2-C7-C8 4°; hydrogen bond O6-H···N20 1.98 Å       0.00
2          C1-N2-C3-C4 81°; N2-C3-C4-C5 177°; C3-C4-C5-O6 -173°; C4-C5-O6-H30 64°; C1-N2-C7-C8 -173°; hydrogen bond O6-H···N16 2.06 Å  0.16
3          C1-N2-C3-C4 95°; N2-C3-C4-C5 -57°; C3-C4-C5-O6 -56°; C4-C5-O6-H30 -68°; C1-N2-C7-C8 5°                                      3.20
4          C1-N2-C3-C4 77°; N2-C3-C4-C5 -180°; C3-C4-C5-O6 -180°; C4-C5-O6-H30 -53°; C1-N2-C7-C8 -172°                                 4.20
5          C1-N2-C3-C4 109°; N2-C3-C4-C5 -61°; C3-C4-C5-O6 176°; C4-C5-O6-H30 62°; C1-N2-C7-C8 178°                                    4.38

CN(CCC[Si](C)(C)c1nncs1)[C@@H]1CCC[C@@H]2CCCC[C@H]2C1:

conformer  shape                                                                                                                                        relative energy (kcal/mol)
1          C1-N2-C3-C4 -76°; N2-C3-C4-C5 176°; C3-C4-C5-Si6 64°; C4-C5-Si6-C7 162°; C5-Si6-C9-N10 -11°; C17 on C18 equatorial; C24 on C23 equatorial    0.00
2          C1-N2-C3-C4 66°; N2-C3-C4-C5 -177°; C3-C4-C5-Si6 -76°; C4-C5-Si6-C7 -172°; C5-Si6-C9-N10 86°; C17 on C18 equatorial; C24 on C23 equatorial   2.03
3          C1-N2-C3-C4 -71°; N2-C3-C4-C5 -174°; C3-C4-C5-Si6 169°; C4-C5-Si6-C7 179°; C5-Si6-C9-N10 147°; C17 on C18 equatorial; C24 on C23 equatorial  2.39
4          C1-N2-C3-C4 66°; N2-C3-C4-C5 179°; C3-C4-C5-Si6 -77°; C4-C5-Si6-C7 70°; C5-Si6-C9-N10 113°; C17 on C18 equatorial; C24 on C23 equatorial     3.63
5          C1-N2-C3-C4 71°; N2-C3-C4-C5 -176°; C3-C4-C5-Si6 68°; C4-C5-Si6-C7 35°; C5-Si6-C9-N10 -38°; C17 on C18 equatorial; C24 on C23 equatorial     4.61

CN(CCC[Si](C)(C)c1nncs1)[C@@H]1CCC[C@H]2CCCC[C@@H]2C1:

conformer  shape                                                                                                                                         relative energy (kcal/mol)
1          C1-N2-C3-C4 -82°; N2-C3-C4-C5 -176°; C3-C4-C5-Si6 63°; C4-C5-Si6-C7 167°; C5-Si6-C9-N10 111°; C17 on C18 equatorial; C24 on C23 equatorial    0.00
2          C1-N2-C3-C4 -175°; N2-C3-C4-C5 173°; C3-C4-C5-Si6 -63°; C4-C5-Si6-C7 -39°; C5-Si6-C9-N10 -133°; C17 on C18 equatorial; C24 on C23 equatorial  2.80
3          C1-N2-C3-C4 -84°; N2-C3-C4-C5 -65°; C3-C4-C5-Si6 173°; C4-C5-Si6-C7 64°; C5-Si6-C9-N10 -136°; C17 on C18 equatorial; C24 on C23 equatorial    3.53
4          C1-N2-C3-C4 -64°; N2-C3-C4-C5 102°; C3-C4-C5-Si6 -177°; C4-C5-Si6-C7 61°; C5-Si6-C9-N10 -8°; C17 on C18 equatorial; C24 on C23 equatorial     5.21
5          C1-N2-C3-C4 89°; N2-C3-C4-C5 -63°; C3-C4-C5-Si6 175°; C4-C5-Si6-C7 -59°; C5-Si6-C9-N10 29°; C17 on C18 equatorial; C24 on C23 equatorial      6.03

CN(CCC[Si](C)(C)c1nncs1)[C@@H]1CCC[C@H]2CCCC[C@H]2C1:

conformer  shape                                                                                                                                  relative energy (kcal/mol)
1          C1-N2-C3-C4 157°; N2-C3-C4-C5 -74°; C3-C4-C5-Si6 69°; C4-C5-Si6-C7 -80°; C5-Si6-C9-N10 8°; C17 on C18 equatorial; C24 on C23 axial     0.00
2          C1-N2-C3-C4 -54°; N2-C3-C4-C5 -160°; C3-C4-C5-Si6 -57°; C4-C5-Si6-C7 -44°; C5-Si6-C9-N10 44°; C17 on C18 equatorial; C24 on C23 axial  0.80
3          C1-N2-C3-C4 -138°; N2-C3-C4-C5 175°; C3-C4-C5-Si6 176°; C4-C5-Si6-C7 59°; C5-Si6-C9-N10 179°; C17 on C18 axial; C24 on C23 equatorial  3.17
4          C1-N2-C3-C4 63°; N2-C3-C4-C5 56°; C3-C4-C5-Si6 -174°; C4-C5-Si6-C7 64°; C5-Si6-C9-N10 -166°; C17 on C18 equatorial; C24 on C23 axial   3.30
5          C1-N2-C3-C4 -61°; N2-C3-C4-C5 101°; C3-C4-C5-Si6 179°; C4-C5-Si6-C7 -52°; C5-Si6-C9-N10 178°; C17 on C18 axial; C24 on C23 equatorial  3.54